Proton affinities, calculated (gas phase, 298.15 K, ±1.9 kJ/mol)

C=C(CCO)C1CC1

ion formed	atom	proton affinity (kJ/mol)
C=C(CC[OH2+])C1CC1	O	824

C=C(COC)C1CC1

ion formed	atom	proton affinity (kJ/mol)
C=C(C[OH+]C)C1CC1	O	837

C=C(SC)C1CC1

ion formed	atom	proton affinity (kJ/mol)
C=C([SH+]C)C1CC1	S	845

C=CC(=CCN)C1CC1

ion formed	atom	proton affinity (kJ/mol)
C=CC(=CC[NH3+])C1CC1	N	931

C=CCC(=CO)C1CC1

ion formed	atom	proton affinity (kJ/mol)
C=CCC(=C[OH2+])C1CC1	O	795

CC(=CS)C1CC1

ion formed	atom	proton affinity (kJ/mol)
CC(=C[SH2+])C1CC1	S	807

CCC=C(N)C1CC1

ion formed	atom	proton affinity (kJ/mol)
CCC=C([NH3+])C1CC1	N	905

CS(=O)C=C(N)C1CC1

ion formed	atom	proton affinity (kJ/mol)
CS(=[OH+])C=C(N)C1CC1	O	943
CS(=O)C=C([NH3+])C1CC1	N	913